Conformers (calculated, isolated molecules, atoms numbered as in the SMILES, hydrogens last, machine-learned potential, ±0.4 kJ/mol):

**C=C[C@@H](OC/C=C/OC)C1CCC1**

| conformer | shape | relative energy (kJ/mol) |
| --- | --- | --- |
| 1 | C1-C2-C3-O4 123°; C2-C3-O4-C5 -74°; C3-O4-C5-C6 174°; O4-C5-C6-C7 113°; C6-C7-O8-C9 0° | 0.0 |
| 2 | C1-C2-C3-O4 123°; C2-C3-O4-C5 -71°; C3-O4-C5-C6 -72°; O4-C5-C6-C7 117°; C6-C7-O8-C9 0° | 0.0 |
| 3 | C1-C2-C3-O4 -12°; C2-C3-O4-C5 -81°; C3-O4-C5-C6 176°; O4-C5-C6-C7 -117°; C6-C7-O8-C9 -1° | 1.1 |
| 4 | C1-C2-C3-O4 131°; C2-C3-O4-C5 -99°; C3-O4-C5-C6 62°; O4-C5-C6-C7 -117°; C6-C7-O8-C9 -1° | 3.6 |
| 5 | C1-C2-C3-O4 -13°; C2-C3-O4-C5 -80°; C3-O4-C5-C6 -74°; O4-C5-C6-C7 118°; C6-C7-O8-C9 0° | 3.7 |

**C=C[C@@H](OC/C=C/OC)N(C)C**

| conformer | shape | relative energy (kJ/mol) |
| --- | --- | --- |
| 1 | C1-C2-C3-O4 138°; C2-C3-O4-C5 -169°; C3-O4-C5-C6 -178°; O4-C5-C6-C7 -115°; C6-C7-O8-C9 -2° | 0.0 |
| 2 | C1-C2-C3-O4 0°; C2-C3-O4-C5 -171°; C3-O4-C5-C6 -98°; O4-C5-C6-C7 -110°; C6-C7-O8-C9 -1° | 2.9 |
| 3 | C1-C2-C3-O4 127°; C2-C3-O4-C5 -109°; C3-O4-C5-C6 66°; O4-C5-C6-C7 -119°; C6-C7-O8-C9 -2° | 4.2 |
| 4 | C1-C2-C3-O4 -2°; C2-C3-O4-C5 -89°; C3-O4-C5-C6 -75°; O4-C5-C6-C7 118°; C6-C7-O8-C9 172° | 4.4 |
| 5 | C1-C2-C3-O4 -151°; C2-C3-O4-C5 -86°; C3-O4-C5-C6 178°; O4-C5-C6-C7 112°; C6-C7-O8-C9 2° | 4.9 |

**C=C[C@@H](OC/C=C\OC)N(C)C**

| conformer | shape | relative energy (kJ/mol) |
| --- | --- | --- |
| 1 | C1-C2-C3-O4 112°; C2-C3-O4-C5 -81°; C3-O4-C5-C6 -75°; O4-C5-C6-C7 111°; C6-C7-O8-C9 171° | 0.0 |
| 2 | C1-C2-C3-O4 -5°; C2-C3-O4-C5 -87°; C3-O4-C5-C6 176°; O4-C5-C6-C7 120°; C6-C7-O8-C9 176° | 1.4 |
| 3 | C1-C2-C3-O4 137°; C2-C3-O4-C5 -170°; C3-O4-C5-C6 175°; O4-C5-C6-C7 133°; C6-C7-O8-C9 -163° | 2.4 |
| 4 | C1-C2-C3-O4 137°; C2-C3-O4-C5 -166°; C3-O4-C5-C6 -178°; O4-C5-C6-C7 -124°; C6-C7-O8-C9 159° | 3.0 |
| 5 | C1-C2-C3-O4 7°; C2-C3-O4-C5 -117°; C3-O4-C5-C6 76°; O4-C5-C6-C7 129°; C6-C7-O8-C9 -168° | 4.5 |

**C=C[C@@H](OC/C=C/OC)OC(F)(F)F**

| conformer | shape | relative energy (kJ/mol) |
| --- | --- | --- |
| 1 | C1-C2-C3-O4 -133°; C2-C3-O4-C5 59°; C3-O4-C5-C6 -175°; O4-C5-C6-C7 -115°; C6-C7-O8-C9 -1° | 0.0 |
| 2 | C1-C2-C3-O4 116°; C2-C3-O4-C5 -89°; C3-O4-C5-C6 -71°; O4-C5-C6-C7 119°; C6-C7-O8-C9 2° | 1.1 |
| 3 | C1-C2-C3-O4 10°; C2-C3-O4-C5 -165°; C3-O4-C5-C6 78°; O4-C5-C6-C7 13°; C6-C7-O8-C9 -1° | 2.3 |
| 4 | C1-C2-C3-O4 3°; C2-C3-O4-C5 -101°; C3-O4-C5-C6 -69°; O4-C5-C6-C7 117°; C6-C7-O8-C9 3° | 2.5 |
| 5 | C1-C2-C3-O4 15°; C2-C3-O4-C5 -163°; C3-O4-C5-C6 175°; O4-C5-C6-C7 113°; C6-C7-O8-C9 1° | 3.0 |

**C=C[C@@H](OC/C=C\OC)OC(F)(F)F**

| conformer | shape | relative energy (kJ/mol) |
| --- | --- | --- |
| 1 | C1-C2-C3-O4 129°; C2-C3-O4-C5 -171°; C3-O4-C5-C6 175°; O4-C5-C6-C7 130°; C6-C7-O8-C9 -162° | 0.0 |
| 2 | C1-C2-C3-O4 8°; C2-C3-O4-C5 -169°; C3-O4-C5-C6 176°; O4-C5-C6-C7 -122°; C6-C7-O8-C9 174° | 0.2 |
| 3 | C1-C2-C3-O4 8°; C2-C3-O4-C5 -169°; C3-O4-C5-C6 173°; O4-C5-C6-C7 127°; C6-C7-O8-C9 -166° | 0.4 |
| 4 | C1-C2-C3-O4 19°; C2-C3-O4-C5 68°; C3-O4-C5-C6 -158°; O4-C5-C6-C7 117°; C6-C7-O8-C9 176° | 3.6 |
| 5 | C1-C2-C3-O4 7°; C2-C3-O4-C5 -173°; C3-O4-C5-C6 -103°; O4-C5-C6-C7 123°; C6-C7-O8-C9 -158° | 3.9 |

**C=C[C@@H](OC/C=C/OC)P(C)C**

| conformer | shape | relative energy (kJ/mol) |
| --- | --- | --- |
| 1 | C1-C2-C3-O4 -13°; C2-C3-O4-C5 -81°; C3-O4-C5-C6 176°; O4-C5-C6-C7 -114°; C6-C7-O8-C9 -1° | 0.0 |
| 2 | C1-C2-C3-O4 130°; C2-C3-O4-C5 -71°; C3-O4-C5-C6 -69°; O4-C5-C6-C7 117°; C6-C7-O8-C9 1° | 1.2 |
| 3 | C1-C2-C3-O4 136°; C2-C3-O4-C5 -67°; C3-O4-C5-C6 -67°; O4-C5-C6-C7 116°; C6-C7-O8-C9 1° | 3.2 |
| 4 | C1-C2-C3-O4 -5°; C2-C3-O4-C5 -105°; C3-O4-C5-C6 72°; O4-C5-C6-C7 112°; C6-C7-O8-C9 2° | 5.8 |
| 5 | C1-C2-C3-O4 -8°; C2-C3-O4-C5 -154°; C3-O4-C5-C6 -180°; O4-C5-C6-C7 115°; C6-C7-O8-C9 1° | 8.3 |